Calculated positions (Å) and forces (eV/Å, ±0.009), distorted molecules. Atoms in the order of the SMILES, hydrogens last

O=C(Cc1ccc(Cl)cc1)SCc1ccccc1:

Energy above the relaxed shape: 0.44 eV

31
positions, forces
O 2.06 1.97 0.34 -2.75 0.63 1.21
C 0.95 2.12 0.91 2.36 -0.85 -1.18
C -0.23 2.84 0.30 0.61 0.58 0.56
C -1.09 1.85 -0.42 -0.78 -0.08 0.38
C -2.42 1.68 -0.04 -1.13 -0.54 -0.43
C -3.24 0.71 -0.64 2.82 0.80 -0.33
C -2.63 -0.11 -1.62 -2.22 0.12 1.10
Cl -3.62 -1.34 -2.32 -0.12 -0.35 -0.28
C -1.34 0.02 -1.96 1.92 -0.53 -1.43
C -0.57 1.02 -1.39 1.05 -0.11 0.17
S 0.57 1.26 2.42 -0.03 0.37 -0.09
C 1.85 0.00 2.33 -0.19 -1.34 0.09
C 1.56 -0.99 1.20 -0.87 -0.23 0.56
C 0.38 -1.81 1.26 0.89 1.22 0.72
C 0.10 -2.67 0.23 0.21 -0.76 -1.22
C 0.97 -2.77 -0.90 0.15 1.84 2.40
C 2.08 -1.95 -0.94 1.10 -0.10 -0.93
C 2.40 -1.06 0.10 -1.25 -0.63 0.32
H 0.17 3.59 -0.38 0.06 0.14 -0.14
H -0.80 3.36 1.09 0.12 -0.28 -0.32
H -2.86 2.33 0.71 0.10 -0.01 0.08
H -4.24 0.58 -0.37 -1.43 -0.20 0.35
H -0.90 -0.68 -2.70 -0.33 0.64 0.64
H 0.50 1.10 -1.59 -0.28 -0.13 -0.28
H 1.83 -0.51 3.32 -0.05 0.37 -0.64
H 2.83 0.43 2.19 0.21 0.39 0.05
H -0.31 -1.74 2.12 0.58 -0.01 -0.60
H -0.78 -3.29 0.27 0.01 0.01 -0.02
H 0.79 -3.42 -1.68 -0.51 -1.28 -1.40
H 2.79 -2.00 -1.80 -0.80 -0.02 0.74
H 3.25 -0.42 0.04 0.53 0.35 -0.08

C/C(F)=C\[Si](C)(C)C:

Energy above the relaxed shape: 6.89 eV

21
positions, forces
C -0.05 1.92 -1.71 -1.73 3.16 0.53
C -1.19 1.20 -1.10 0.27 13.53 -15.62
F -2.50 1.88 -1.88 2.54 -1.80 1.73
C -1.30 0.54 -0.19 -6.05 -13.93 13.84
Si -0.03 -0.60 0.57 5.30 2.60 -3.10
C -0.68 -1.95 1.39 -7.64 -0.82 -0.42
C 1.25 -1.42 -0.91 -5.70 -2.60 2.23
C 1.21 0.59 1.68 -7.81 4.05 -5.19
H 0.83 1.47 -1.28 0.67 0.35 -0.32
H -0.15 1.93 -2.79 0.49 -0.38 -0.10
H -0.19 3.12 -1.43 0.68 -3.13 -0.42
H -2.44 0.01 -0.11 2.84 1.76 0.21
H -1.59 -2.63 0.95 2.85 1.18 0.57
H -0.12 -2.36 2.09 2.78 -2.62 2.42
H -1.37 -1.40 2.08 0.03 0.12 0.06
H 1.48 -0.55 -1.44 1.41 0.94 -1.34
H 1.94 -2.05 -0.27 -0.42 0.87 -1.41
H 0.31 -2.11 -1.53 3.28 1.87 1.59
H 1.80 0.02 2.15 4.95 -3.79 3.45
H 0.36 0.98 2.36 1.79 0.14 -0.73
H 1.60 1.38 0.90 -0.52 -1.48 2.01